## Geometry (calculated, gas phase, Å, at the energy minimum)

### O=C(O)C[C@@H](O)[C@@H](O)Oc1ccccc1, C10H12O5

Rotational constants (GHz): 0.999, 0.420, 0.328

27
C10H12O5
H 0.3614 -4.1684 -1.3106
C -0.0221 -3.4302 -0.6204
O 1.9684 2.5724 0.2665
H -1.3234 -0.7729 1.8476
C -0.2901 2.6878 -0.6836
H -0.2540 3.7670 -0.8394
C -1.4468 -2.8311 1.2150
H 0.7248 0.2580 -1.7987
C -0.9779 -3.7891 0.3193
O -2.2038 2.0904 0.5796
H -0.9194 2.2542 -1.4579
H 1.2443 -1.8764 -1.3920
C 1.1542 0.6072 -0.8567
H -2.5281 2.0154 1.4868
H 1.4314 2.6000 1.0723
C -0.9231 2.4718 0.6633
H 1.5774 2.4921 -1.7053
H -1.3487 -4.8026 0.3603
C -0.9730 -1.5295 1.1602
C -0.0227 -1.1774 0.2041
O -0.3730 2.6686 1.7215
C 1.1286 2.1325 -0.7790
O 2.4601 0.1474 -0.7997
H 2.9042 0.7018 -0.1445
C 0.4701 -2.1277 -0.6842
O 0.3659 0.1364 0.2172
H -2.1848 -3.0978 1.9584

### O=C(O)C[C@@H](O)[C@@H](O)[N+](=O)[O-], C4H7NO6

Rotational constants (GHz): 1.714, 0.972, 0.813

18
C4H7NO6
H -0.5271 1.1675 1.7456
H 1.6854 0.2606 1.4491
O -1.0917 -0.5745 -1.6994
N 1.2013 -1.2567 0.1166
C 0.8113 -0.3654 1.2949
O 0.0492 1.0696 -2.6930
H -0.3201 -1.4799 2.3082
O 1.8549 -0.7080 -0.7650
O 0.5724 -1.1206 2.4050
O 0.8089 -2.4030 0.1058
H 0.6355 1.8088 -0.4151
H -1.1088 2.0228 -0.3734
C -0.4874 0.4713 -1.6287
C -0.4270 0.4645 0.9177
O -1.5680 -0.3595 0.9640
H -1.6549 -0.7703 0.0896
C -0.3120 1.2767 -0.3698
H -0.1218 0.4960 -3.4519

### O=C(O)C[C@@H](O)[C@H](O)[N+](=O)[O-], C4H7NO6

Rotational constants (GHz): 2.535, 0.555, 0.538

18
C4H7NO6
O -0.7862 1.2791 -0.0813
C 1.9814 0.7407 -0.8826
O 1.8724 1.8991 -0.5571
O 3.0562 0.2691 -1.5265
O -3.1608 -0.1492 1.4959
H -0.7536 -1.9049 0.7702
C -1.1741 -0.9417 0.4963
C 0.9521 -0.3265 -0.6420
C -0.0993 0.1282 0.3588
H -2.2522 -0.2004 -0.8693
H 3.6513 1.0177 -1.6652
H -0.1219 1.9684 -0.1992
O -1.9419 -1.0813 -0.6246
H 0.3591 0.2920 1.3368
O -1.4871 -0.6532 2.7884
H 1.4587 -1.2295 -0.3012
N -2.0344 -0.5475 1.7008
H 0.4804 -0.5601 -1.5981